Calculated bond lengths and angles (gas phase, atoms numbered as in the SMILES, hydrogens last)

COC(=O)[C@H]1CC[C@H](c2ccco2)C1=O

bond	length (Å)
C1-O2	1.433
O2-C3	1.336
C3=O4	1.205
C3-C5	1.504
C5-C6	1.526
C6-C7	1.531
C7-C8	1.531
C8-C9	1.479
C9:C10	1.356
C10:C11	1.433
C11:C12	1.353
C12:O13	1.361
C8-C14	1.537
C14=O15	1.200
C14-C5	1.539
O13:C9	1.364
C1-H16	1.087
C1-H17	1.083
C1-H18	1.086
C5-H19	1.092
C6-H20	1.090
C6-H21	1.087
C7-H22	1.091
C7-H23	1.087
C8-H24	1.094
C10-H25	1.076
C11-H26	1.075
C12-H27	1.074

angle	value (degrees)
C1-O2-C3	114.4
O2-C3-O4	124.1
O2-C3-C5	111.6
O4-C3-C5	124.2
C3-C5-C6	115.0
C3-C5-C14	109.9
C6-C5-C14	104.0
C5-C6-C7	104.1
C6-C7-C8	103.8
C7-C8-C9	116.8
C7-C8-C14	103.8
C9-C8-C14	113.0
C8-C9-C10	133.6
C8-C9-O13	116.2

COC(=O)[C@H]1CC[C@@H](c2ccco2)C1=O

bond	length (Å)
C1-O2	1.434
O2-C3	1.337
C3=O4	1.205
C3-C5	1.504
C5-C6	1.527
C6-C7	1.533
C7-C8	1.536
C8-C9	1.490
C9:C10	1.356
C10:C11	1.434
C11:C12	1.353
C12:O13	1.362
C8-C14	1.529
C14=O15	1.201
C14-C5	1.539
O13:C9	1.364
C1-H16	1.086
C1-H17	1.083
C1-H18	1.087
C5-H19	1.092
C6-H20	1.090
C6-H21	1.087
C7-H22	1.092
C7-H23	1.087
C8-H24	1.090
C10-H25	1.076
C11-H26	1.075
C12-H27	1.074

angle	value (degrees)
C1-O2-C3	114.3
O2-C3-O4	124.1
O2-C3-C5	111.8
O4-C3-C5	124.1
C3-C5-C6	115.3
C3-C5-C14	109.6
C6-C5-C14	103.9
C5-C6-C7	103.6
C6-C7-C8	103.8
C7-C8-C9	112.1
C7-C8-C14	103.4
C9-C8-C14	108.8
C8-C9-C10	134.0
C8-C9-O13	115.6

CP(C)CCCc1ccc(C(F)(F)F)cc1

bond	length (Å)
C1-P2	1.837
P2-C3	1.835
P2-C4	1.847
C4-C5	1.528
C5-C6	1.534
C6-C7	1.504
C7:C8	1.395
C8:C9	1.390
C9:C10	1.390
C10-C11	1.498
C11-F12	1.338
C11-F13	1.338
C11-F14	1.343
C10:C15	1.391
C15:C16	1.388
C16:C7	1.396
C1-H17	1.092
C1-H18	1.090
C1-H19	1.089
C3-H20	1.091
C3-H21	1.089
C3-H22	1.089
C4-H23	1.094
C4-H24	1.093
C5-H25	1.092
C5-H26	1.093
C6-H27	1.091
C6-H28	1.090
C8-H29	1.082
C9-H30	1.080
C15-H31	1.080
C16-H32	1.083

angle	value (degrees)
C1-P2-C3	99.2
C1-P2-C4	99.3
C3-P2-C4	98.1
P2-C4-C5	114.3
C4-C5-C6	114.0
C5-C6-C7	112.2
C6-C7-C8	121.0
C6-C7-C16	120.4
C8-C7-C16	118.6
C7-C8-C9	120.9
C8-C9-C10	119.7
C9-C10-C11	119.9
C9-C10-C15	120.2
C11-C10-C15	119.9

CC(C)(C)c1ccc2cnnnc2c1Sc1c[nH]nn1

bond	length (Å)
C1-C2	1.535
C2-C3	1.533
C2-C4	1.536
C2-C5	1.537
C5:C6	1.426
C6:C7	1.369
C7:C8	1.404
C8:C9	1.409
C9:N10	1.308
N10:N11	1.369
N11:N12	1.286
N12:C13	1.371
C13:C14	1.427
C14-S15	1.782
S15-C16	1.747
C16:C17	1.374
C17:N18	1.344
N18:N19	1.347
N19:N20	1.298
C14:C5	1.396
N20:C16	1.368
C13:C8	1.397
C1-H21	1.091
C1-H22	1.085
C1-H23	1.091
C3-H24	1.091
C3-H25	1.089
C3-H26	1.090
C4-H27	1.091
C4-H28	1.085
C4-H29	1.091
C6-H30	1.077
C7-H31	1.082
C9-H32	1.084
C17-H33	1.073
N18-H34	1.004

angle	value (degrees)
C1-C2-C3	106.7
C1-C2-C4	111.2
C1-C2-C5	110.2
C3-C2-C4	106.2
C3-C2-C5	111.9
C4-C2-C5	110.5
C2-C5-C6	118.3
C2-C5-C14	124.2
C6-C5-C14	117.5
C5-C6-C7	123.6
C6-C7-C8	118.8
C7-C8-C9	125.2
C7-C8-C13	119.5
C9-C8-C13	115.2

O=Cc1nc2ccc(F)cc2[nH]1

bond	length (Å)
O1=C2	1.212
C2-C3	1.464
C3:N4	1.311
N4:C5	1.380
C5:C6	1.399
C6:C7	1.380
C7:C8	1.402
C8-F9	1.343
C8:C10	1.376
C10:C11	1.395
C11:N12	1.369
N12:C3	1.368
C11:C5	1.409
C2-H13	1.098
C6-H14	1.080
C7-H15	1.079
C10-H16	1.079
N12-H17	1.005

angle	value (degrees)
O1-C2-C3	121.9
C2-C3-N4	125.1
C2-C3-N12	121.2
N4-C3-N12	113.7
C3-N4-C5	104.3
N4-C5-C6	129.5
N4-C5-C11	110.4
C6-C5-C11	120.1
C5-C6-C7	118.0
C6-C7-C8	119.9
C7-C8-F9	117.4
C7-C8-C10	124.3
F9-C8-C10	118.3
C8-C10-C11	114.9

O=C1NC(=O)[C@H](C(F)(F)F)[C@@H]1c1ccc(Cl)cc1

bond	length (Å)
O1=C2	1.201
C2-N3	1.386
N3-C4	1.380
C4=O5	1.200
C4-C6	1.533
C6-C7	1.519
C7-F8	1.330
C7-F9	1.332
C7-F10	1.340
C6-C11	1.548
C11-C12	1.505
C12:C13	1.394
C13:C14	1.388
C14:C15	1.388
C15-Cl16	1.729
C15:C17	1.388
C17:C18	1.389
C11-C2	1.527
C18:C12	1.392
N3-H19	1.008
C6-H20	1.087
C11-H21	1.094
C13-H22	1.083
C14-H23	1.080
C17-H24	1.080
C18-H25	1.080

angle	value (degrees)
O1-C2-N3	125.1
O1-C2-C11	128.0
N3-C2-C11	106.8
C2-N3-C4	114.9
N3-C4-O5	125.9
N3-C4-C6	106.7
O5-C4-C6	127.4
C4-C6-C7	108.8
C4-C6-C11	103.8
C7-C6-C11	115.0
C6-C7-F8	111.0
C6-C7-F9	111.7
C6-C7-F10	111.2
F8-C7-F9	107.4